Reaction thermochemistry (calculated, gas phase, 298.15 K, machine-learned potential, ±3 kJ/mol)

reaction,heat of reaction (kJ/mol),ΔG (kJ/mol)
C[Si](C)(C)NC(=O)NCN + ClCl → C[Si](C)(C)NC(=O)NC(N)Cl + Cl,-136.4,-131.0
C[Si](C)(C)NC(=O)NCN + O → C[Si](C)(C)N + NCNC(=O)O,15.3,7.1
C[Si](C)(C)NC(=O)NCN + ClCl → C[Si](C)(CCl)NC(=O)NCN + Cl,-108.4,-105.7
C[Si](C)(C)NC(=O)NCN + O → C[Si](C)(C)NC(=O)O + NCN,17.9,14.1
C[Si](C)(C)NC(=O)NCl + O → C[Si](C)(C)NC(=O)O + NCl,-3.0,-8.5
C[Si](C)(C)NC(=O)NCl + O → C[Si](C)(C)N + O=C(O)NCl,36.7,28.8
C[Si](C)(C)NC(=O)NCl + ClCl → C[Si](C)(CCl)NC(=O)NCl + Cl,-106.1,-104.1
C[Si](C)(C)NC(=O)N[SiH3] + O → C[Si](C)(C)N + O=C(O)N[SiH3],19.0,11.6
C[Si](C)(C)NC(=O)N[SiH3] + ClCl → C[Si](C)(CCl)NC(=O)N[SiH3] + Cl,-107.6,-104.6
C[Si](C)(C)NC(=O)N[SiH3] + O → C[Si](C)(C)NC(=O)O + N[SiH3],10.1,3.7
C[Si](C)(C)NC(=O)Nc1ccc([N+](=O)[O-])cc1 + O → C[Si](C)(C)N + O=C(O)Nc1ccc([N+](=O)[O-])cc1,17.5,8.4
C[Si](C)(C)NC(=O)Nc1ccc([N+](=O)[O-])cc1 + O[N+](=O)[O-] → C[Si](C)(C)NC(=O)Nc1ccc([N+](=O)[O-])c([N+](=O)[O-])c1 + O,-80.4,-73.1
C[Si](C)(C)NC(=O)Nc1ccc([N+](=O)[O-])cc1 + ClCl → C[Si](C)(C)NC(=O)Nc1ccc([N+](=O)[O-])cc1Cl + Cl,-123.4,-119.5
C[Si](C)(C)NC(=O)Nc1ccc([N+](=O)[O-])cc1 + 3 [H][H] → C[Si](C)(C)NC(=O)Nc1ccc(N)cc1 + 2 O,-451.8,-438.8
C[Si](C)(C)NC(=O)Nc1ccc([N+](=O)[O-])cc1 + O[N+](=O)[O-] → C[Si](C)(C)NC(=O)Nc1ccc([N+](=O)[O-])cc1[N+](=O)[O-] + O,-121.1,-112.0
C[Si](C)(C)NC(=O)Nc1ccc([N+](=O)[O-])cc1 + ClCl → C[Si](C)(C)NC(=O)Nc1ccc([N+](=O)[O-])c(Cl)c1 + Cl,-91.6,-88.7
C[Si](C)(C)NC(=O)Nc1ccc([N+](=O)[O-])cc1 + O → C[Si](C)(C)NC(=O)O + Nc1ccc([N+](=O)[O-])cc1,-5.4,-13.4
C[Si](C)(C)NC(=O)Nc1ccc([N+](=O)[O-])cc1 + ClCl → C[Si](C)(CCl)NC(=O)Nc1ccc([N+](=O)[O-])cc1 + Cl,-107.4,-103.7
Cc1ccc(NC(=O)NCN)cc1 + ClCl → NCNC(=O)Nc1ccc(CCl)cc1 + Cl,-117.2,-112.3
Cc1ccc(NC(=O)NCN)cc1 + ClCl → Cc1ccc(NC(=O)NCN)cc1Cl + Cl,-127.6,-122.2
Cc1ccc(NC(=O)NCN)cc1 + ClCl → Cc1ccc(NC(=O)NCN)c(Cl)c1 + Cl,-126.5,-127.7
Cc1ccc(NC(=O)NCN)cc1 + ClCl → Cc1ccc(NC(=O)NC(N)Cl)cc1 + Cl,-137.5,-134.0
Cc1ccc(NC(=O)NCN)cc1 + O[N+](=O)[O-] → Cc1ccc(NC(=O)NCN)cc1[N+](=O)[O-] + O,-121.3,-111.3
Cc1ccc(NC(=O)NCN)cc1 + O → Cc1ccc(NC(=O)O)cc1 + NCN,17.1,10.5
Cc1ccc(NC(=O)NCN)cc1 + O → Cc1ccc(N)cc1 + NCNC(=O)O,0.1,-9.7
Cc1ccc(NC(=O)NCN)cc1 + O[N+](=O)[O-] → Cc1ccc(NC(=O)NCN)c([N+](=O)[O-])c1 + O,-133.0,-127.9
Cc1ccc(NC(=O)NCl)cc1 + O[N+](=O)[O-] → Cc1ccc(NC(=O)NCl)c([N+](=O)[O-])c1 + O,-126.3,-117.9
Cc1ccc(NC(=O)NCl)cc1 + O → Cc1ccc(N)cc1 + O=C(O)NCl,19.7,12.8
Cc1ccc(NC(=O)NCl)cc1 + O[N+](=O)[O-] → Cc1ccc(NC(=O)NCl)cc1[N+](=O)[O-] + O,-118.9,-109.0
Cc1ccc(NC(=O)NCl)cc1 + O → Cc1ccc(NC(=O)O)cc1 + NCl,-5.6,-11.3
Cc1ccc(NC(=O)NCl)cc1 + ClCl → Cc1ccc(NC(=O)NCl)c(Cl)c1 + Cl,-126.5,-123.2
Cc1ccc(NC(=O)NCl)cc1 + ClCl → O=C(NCl)Nc1ccc(CCl)cc1 + Cl,-114.5,-109.6
Cc1ccc(NC(=O)NCl)cc1 + ClCl → Cc1ccc(NC(=O)NCl)cc1Cl + Cl,-125.4,-120.3